Bond lengths and angles (computed, isolated molecules, atoms numbered as in the SMILES, hydrogens last)

C=C[C@@H](OC/C=C\CN)c1cccs1:

bond	length (Å)
C1=C2	1.330
C2-C3	1.497
C3-O4	1.422
O4-C5	1.425
C5-C6	1.498
C6=C7	1.337
C7-C8	1.502
C8-N9	1.466
C3-C10	1.503
C10:C11	1.367
C11:C12	1.423
C12:C13	1.365
C13:S14	1.713
S14:C10	1.721
C1-H15	1.082
C1-H16	1.080
C2-H17	1.084
C3-H18	1.096
C5-H19	1.089
C5-H20	1.092
C6-H21	1.085
C7-H22	1.086
C8-H23	1.091
C8-H24	1.088
N9-H25	1.012
N9-H26	1.012
C11-H27	1.080
C12-H28	1.079
C13-H29	1.077

angle	value (degrees)
C1-C2-C3	123.3
C2-C3-O4	106.4
C2-C3-C10	111.9
O4-C3-C10	111.5
C3-O4-C5	113.6
O4-C5-C6	111.7
C5-C6-C7	126.8
C6-C7-C8	127.4
C7-C8-N9	114.1
C3-C10-C11	127.9
C3-C10-S14	121.1
C11-C10-S14	111.1
C10-C11-C12	112.9
C11-C12-C13	112.2

C=C[C@@H](OC/C=C\CN)c1ccncc1:

bond	length (Å)
C1=C2	1.330
C2-C3	1.498
C3-O4	1.418
O4-C5	1.428
C5-C6	1.496
C6=C7	1.337
C7-C8	1.498
C8-N9	1.464
C3-C10	1.514
C10:C11	1.390
C11:C12	1.390
C12:N13	1.335
N13:C14	1.336
C14:C15	1.389
C15:C10	1.391
C1-H16	1.082
C1-H17	1.080
C2-H18	1.084
C3-H19	1.095
C5-H20	1.089
C5-H21	1.091
C6-H22	1.085
C7-H23	1.084
C8-H24	1.092
C8-H25	1.093
N9-H26	1.012
N9-H27	1.011
C11-H28	1.083
C12-H29	1.083
C14-H30	1.082
C15-H31	1.081

angle	value (degrees)
C1-C2-C3	123.3
C2-C3-O4	106.6
C2-C3-C10	110.3
O4-C3-C10	112.3
C3-O4-C5	114.2
O4-C5-C6	112.5
C5-C6-C7	126.5
C6-C7-C8	127.5
C7-C8-N9	109.3
C3-C10-C11	120.8
C3-C10-C15	121.6
C11-C10-C15	117.6
C10-C11-C12	119.1
C11-C12-N13	123.8

C=C[C@@H](OC/C=C/CO)C(C)(C)C:

bond	length (Å)
C1=C2	1.332
C2-C3	1.500
C3-O4	1.426
O4-C5	1.421
C5-C6	1.497
C6=C7	1.334
C7-C8	1.494
C8-O9	1.423
C3-C10	1.538
C10-C11	1.527
C10-C12	1.527
C10-C13	1.528
C1-H14	1.081
C1-H15	1.083
C2-H16	1.084
C3-H17	1.098
C5-H18	1.094
C5-H19	1.090
C6-H20	1.086
C7-H21	1.086
C8-H22	1.093
C8-H23	1.089
O9-H24	0.959
C11-H25	1.090
C11-H26	1.089
C11-H27	1.092
C12-H28	1.089
C12-H29	1.090
C12-H30	1.091
C13-H31	1.088
C13-H32	1.091
C13-H33	1.092

angle	value (degrees)
C1-C2-C3	123.6
C2-C3-O4	109.6
C2-C3-C10	114.4
O4-C3-C10	107.4
C3-O4-C5	113.6
O4-C5-C6	112.0
C5-C6-C7	123.8
C6-C7-C8	123.7
C7-C8-O9	111.8
C3-C10-C11	108.9
C3-C10-C12	111.1
C3-C10-C13	108.4
C11-C10-C12	109.8
C11-C10-C13	109.1

C=C[C@@H](OC/C=C\CO)C(C)(C)C:

bond	length (Å)
C1=C2	1.331
C2-C3	1.506
C3-O4	1.422
O4-C5	1.433
C5-C6	1.509
C6=C7	1.337
C7-C8	1.499
C8-O9	1.406
C3-C10	1.543
C10-C11	1.529
C10-C12	1.528
C10-C13	1.526
C1-H14	1.080
C1-H15	1.081
C2-H16	1.084
C3-H17	1.099
C5-H18	1.090
C5-H19	1.087
C6-H20	1.083
C7-H21	1.086
C8-H22	1.091
C8-H23	1.099
O9-H24	0.967
C11-H25	1.089
C11-H26	1.092
C11-H27	1.090
C12-H28	1.091
C12-H29	1.088
C12-H30	1.092
C13-H31	1.091
C13-H32	1.089
C13-H33	1.089

angle	value (degrees)
C1-C2-C3	124.6
C2-C3-O4	111.3
C2-C3-C10	113.2
O4-C3-C10	108.4
C3-O4-C5	113.3
O4-C5-C6	113.2
C5-C6-C7	126.6
C6-C7-C8	129.4
C7-C8-O9	116.5
C3-C10-C11	109.0
C3-C10-C12	109.1
C3-C10-C13	110.7
C11-C10-C12	108.6
C11-C10-C13	109.7

C=C[C@@H](OC/C=C/CO)c1ccco1:

bond	length (Å)
C1=C2	1.330
C2-C3	1.499
C3-O4	1.421
O4-C5	1.426
C5-C6	1.496
C6=C7	1.333
C7-C8	1.493
C8-O9	1.423
C3-C10	1.499
C10:C11	1.356
C11:C12	1.433
C12:C13	1.353
C13:O14	1.366
O14:C10	1.364
C1-H15	1.082
C1-H16	1.080
C2-H17	1.083
C3-H18	1.095
C5-H19	1.095
C5-H20	1.089
C6-H21	1.085
C7-H22	1.086
C8-H23	1.089
C8-H24	1.094
O9-H25	0.962
C11-H26	1.075
C12-H27	1.075
C13-H28	1.074

angle	value (degrees)
C1-C2-C3	123.4
C2-C3-O4	107.3
C2-C3-C10	111.1
O4-C3-C10	110.3
C3-O4-C5	113.2
O4-C5-C6	112.8
C5-C6-C7	123.0
C6-C7-C8	123.8
C7-C8-O9	110.3
C3-C10-C11	132.6
C3-C10-O14	117.0
C11-C10-O14	110.3
C10-C11-C12	106.3
C11-C12-C13	106.2

C=C[C@@H](OC/C=C\CO)c1ccco1:

bond	length (Å)
C1=C2	1.330
C2-C3	1.504
C3-O4	1.423
O4-C5	1.433
C5-C6	1.508
C6=C7	1.337
C7-C8	1.501
C8-O9	1.406
C3-C10	1.487
C10:C11	1.357
C11:C12	1.432
C12:C13	1.354
C13:O14	1.359
O14:C10	1.364
C1-H15	1.080
C1-H16	1.081
C2-H17	1.084
C3-H18	1.097
C5-H19	1.091
C5-H20	1.088
C6-H21	1.083
C7-H22	1.086
C8-H23	1.091
C8-H24	1.098
O9-H25	0.966
C11-H26	1.075
C12-H27	1.075
C13-H28	1.074

angle	value (degrees)
C1-C2-C3	124.0
C2-C3-O4	112.6
C2-C3-C10	110.8
O4-C3-C10	107.5
C3-O4-C5	113.5
O4-C5-C6	113.7
C5-C6-C7	127.2
C6-C7-C8	129.6
C7-C8-O9	116.3
C3-C10-C11	133.6
C3-C10-O14	116.1
C11-C10-O14	110.3
C10-C11-C12	106.3
C11-C12-C13	106.0